Acidities, calculated (isolated molecules, 298.15 K, ±0.5 kcal/mol):

O=C1OC(c2ccccc2)CC1O

ion formed: atom, deprotonation enthalpy (kcal/mol)
O=C1OC(c2ccccc2)CC1[O-]: O, 358.4
O=C1OC(c2ccccc2)C[C-]1O: C, 365.9

O=Cc1cncc(CO)c1

O=Cc1cncc(C[O-])c1: O, 357.5